Bond lengths and angles of Cc1ncc(C(F)(F)F)cc1S(N)(=O)=O (calculated, gas phase, atoms numbered as in the SMILES, hydrogens last)

| bond | length (Å) |
| --- | --- |
| C1-C2 | 1.496 |
| C2:N3 | 1.337 |
| N3:C4 | 1.334 |
| C4:C5 | 1.386 |
| C5-C6 | 1.499 |
| C6-F7 | 1.339 |
| C6-F8 | 1.336 |
| C6-F9 | 1.336 |
| C5:C10 | 1.387 |
| C10:C11 | 1.385 |
| C11-S12 | 1.768 |
| S12-N13 | 1.642 |
| S12=O14 | 1.427 |
| S12=O15 | 1.426 |
| C11:C2 | 1.407 |

| angle | value (degrees) |
| --- | --- |
| C1-C2-N3 | 116.2 |
| C1-C2-C11 | 123.2 |
| N3-C2-C11 | 120.6 |
| C2-N3-C4 | 119.1 |
| N3-C4-C5 | 123.3 |
| C4-C5-C6 | 121.0 |
| C4-C5-C10 | 118.5 |
| C6-C5-C10 | 120.5 |
| C5-C6-F7 | 111.5 |
| C5-C6-F8 | 111.5 |
| C5-C6-F9 | 111.7 |
| F7-C6-F8 | 107.0 |
| F7-C6-F9 | 107.1 |
| F8-C6-F9 | 107.7 |